Bond dissociation enthalpy by substituent (calculated, gas phase, 298.15 K, ±2 kJ/mol)

substituent: molecule; product; bond dissociation enthalpy (kJ/mol)
- H: CN(C)C(=O)CCC=O; CN(C)C(=O)C[CH]C=O + [H]; 383.3
- 4-cyanophenyl: CN(C)C(=O)CCC(=O)c1ccc(C#N)cc1; CN(C)C(=O)C[CH]C(=O)c1ccc(C#N)cc1 + [H]; 387.5
- methylsulfonyl: CN(C)C(=O)CCC(=O)S(C)(=O)=O; CN(C)C(=O)C[CH]C(=O)S(C)(=O)=O + [H]; 392.3
- hydroxy: CN(C)C(=O)CCC(=O)O; CN(C)C(=O)C[CH]C(=O)O + [H]; 397.8
- amino: CN(C)C(=O)CCC(N)=O; CN(C)C(=O)C[CH]C(N)=O + [H]; 401.4

- bromo: CCN1CCN(Br)CC1; CCN1[CH]CN(Br)CC1 + [H]; 388.6
- ethynyl: C#CN1CCN(CC)CC1; C#CN1C[CH]N(CC)CC1 + [H]; 389.0
- benzyl: CCN1CCN(Cc2ccccc2)CC1; CCN1[CH]CN(Cc2ccccc2)CC1 + [H]; 389.2
- methyl: CCN1CCN(C)CC1; CCN1[CH]CN(C)CC1 + [H]; 389.7
- tert-butyl: CCN1CCN(C(C)(C)C)CC1; CCN1[CH]CN(C(C)(C)C)CC1 + [H]; 389.9

- amino: Nc1ccc(O)cc1; Nc1c[c]c(O)cc1 + [H]; 473.0
- acetamido: CC(=O)Nc1ccc(O)cc1; CC(=O)Nc1c[c]c(O)cc1 + [H]; 473.5
- methylperoxy: COOc1ccc(O)cc1; COOc1c[c]c(O)cc1 + [H]; 473.6
- fluoro: Oc1ccc(F)cc1; Oc1[c]cc(F)cc1 + [H]; 475.1
- tert-butyl: CC(C)(C)c1ccc(O)cc1; CC(C)(C)c1c[c]c(O)cc1 + [H]; 478.9